Conformers (calculated, gas phase, atoms numbered as in the SMILES, hydrogens last, ±0.4 kJ/mol)

CCOC(=N)Cc1ccc([N+](=O)[O-])cc1

| conformer | shape | relative energy (kJ/mol) |
| --- | --- | --- |
| 1 | C1-C2-O3-C4 180°; C2-O3-C4-N5 -1°; O3-C4-C6-C7 -179°; C4-C6-C7-C8 -87°; C9-C10-N11-O12 -179° | 0.0 |
| 2 | C1-C2-O3-C4 -82°; C2-O3-C4-N5 -1°; O3-C4-C6-C7 179°; C4-C6-C7-C8 86°; C9-C10-N11-O12 -1° | 1.8 |
| 3 | C1-C2-O3-C4 -180°; C2-O3-C4-N5 -1°; O3-C4-C6-C7 -65°; C4-C6-C7-C8 109°; C9-C10-N11-O12 1° | 3.7 |
| 4 | C1-C2-O3-C4 -81°; C2-O3-C4-N5 -3°; O3-C4-C6-C7 -64°; C4-C6-C7-C8 -58°; C9-C10-N11-O12 0° | 5.3 |

CCOC(=N)Cc1ccccc1

| conformer | shape | relative energy (kJ/mol) |
| --- | --- | --- |
| 1 | C1-C2-O3-C4 179°; C2-O3-C4-N5 1°; O3-C4-C6-C7 -179°; C4-C6-C7-C8 -89° | 0.0 |
| 2 | C1-C2-O3-C4 -82°; C2-O3-C4-N5 -1°; O3-C4-C6-C7 -179°; C4-C6-C7-C8 -92° | 1.7 |
| 3 | C1-C2-O3-C4 -178°; C2-O3-C4-N5 -3°; O3-C4-C6-C7 -75°; C4-C6-C7-C8 -98° | 5.7 |
| 4 | C1-C2-O3-C4 178°; C2-O3-C4-N5 3°; O3-C4-C6-C7 68°; C4-C6-C7-C8 -93° | 5.8 |

CCOC(C)=N

| conformer | shape | relative energy (kJ/mol) |
| --- | --- | --- |
| 1 | C1-C2-O3-C4 -179°; C2-O3-C4-C5 -179° | 0.0 |
| 2 | C1-C2-O3-C4 83°; C2-O3-C4-C5 -179° | 1.8 |

CN(C)CC(=N)OCCC(=O)O

| conformer | shape | relative energy (kJ/mol) |
| --- | --- | --- |
| 1 | C1-N2-C4-C5 -79°; N2-C4-C5-N6 -18°; C4-C5-O7-C8 176°; C5-O7-C8-C9 75°; O7-C8-C9-C10 -132°; hydrogen bond N6-H···N2 2.29 Å; hydrogen bond O12-H···N6 1.79 Å | 0.0 |
| 2 | C1-N2-C4-C5 -78°; N2-C4-C5-N6 -18°; C4-C5-O7-C8 175°; C5-O7-C8-C9 79°; O7-C8-C9-C10 173° | 5.7 |
| 3 | C1-N2-C4-C5 160°; N2-C4-C5-N6 -18°; C4-C5-O7-C8 179°; C5-O7-C8-C9 -78°; O7-C8-C9-C10 -174° | 5.9 |
| 4 | C1-N2-C4-C5 -78°; N2-C4-C5-N6 -19°; C4-C5-O7-C8 173°; C5-O7-C8-C9 -78°; O7-C8-C9-C10 -54° | 6.2 |
| 5 | C1-N2-C4-C5 -160°; N2-C4-C5-N6 19°; C4-C5-O7-C8 -177°; C5-O7-C8-C9 -179°; O7-C8-C9-C10 180° | 8.2 |

CN(C)CC(=N)OCCl

| conformer | shape | relative energy (kJ/mol) |
| --- | --- | --- |
| 1 | C1-N2-C4-C5 -160°; N2-C4-C5-N6 18°; C4-C5-O7-C8 -177°; C5-O7-C8-Cl9 -179° | 0.0 |
| 2 | C1-N2-C4-C5 -175°; N2-C4-C5-N6 -124°; C4-C5-O7-C8 -175°; C5-O7-C8-Cl9 82° | 7.3 |
| 3 | C1-N2-C4-C5 64°; N2-C4-C5-N6 90°; C4-C5-O7-C8 176°; C5-O7-C8-Cl9 -179° | 12.7 |
| 4 | C1-N2-C4-C5 -58°; N2-C4-C5-N6 102°; C4-C5-O7-C8 177°; C5-O7-C8-Cl9 -177° | 12.9 |
| 5 | C1-N2-C4-C5 -169°; N2-C4-C5-N6 -110°; C4-C5-O7-C8 -179°; C5-O7-C8-Cl9 -179° | 14.3 |

CN(C)CC(=N)OCc1ccc(N)cc1

| conformer | shape | relative energy (kJ/mol) |
| --- | --- | --- |
| 1 | C1-N2-C4-C5 160°; N2-C4-C5-N6 -19°; C4-C5-O7-C8 173°; C5-O7-C8-C9 -84°; O7-C8-C9-C10 -81° | 0.0 |
| 2 | C1-N2-C4-C5 -77°; N2-C4-C5-N6 -19°; C4-C5-O7-C8 174°; C5-O7-C8-C9 -84°; O7-C8-C9-C10 -80° | 0.1 |
| 3 | C1-N2-C4-C5 -77°; N2-C4-C5-N6 -17°; C4-C5-O7-C8 177°; C5-O7-C8-C9 -178°; O7-C8-C9-C10 -78° | 1.4 |
| 4 | C1-N2-C4-C5 77°; N2-C4-C5-N6 18°; C4-C5-O7-C8 -178°; C5-O7-C8-C9 178°; O7-C8-C9-C10 70° | 1.6 |
| 5 | C1-N2-C4-C5 -77°; N2-C4-C5-N6 -20°; C4-C5-O7-C8 175°; C5-O7-C8-C9 180°; O7-C8-C9-C10 70° | 1.7 |